Conformers, computed (isolated molecules, atoms numbered as in the SMILES, hydrogens last, from a machine-learned potential, ±0.4 kJ/mol):

O=C(/C=C(\O)C(=O)O)CF:

conformer: shape, energy above the lowest (kJ/mol)
- 1: O1-C2-C3-C4 0°; C3-C4-O5-H12 0°; C3-C4-C6-O7 0°; C4-C6-O8-H13 0°; O1-C2-C9-F10 180°; hydrogen bond O5-H···O1 1.65 Å, 0.0
- 2: O1-C2-C3-C4 0°; C3-C4-O5-H12 0°; C3-C4-C6-O7 0°; C4-C6-O8-H13 -180°; O1-C2-C9-F10 180°; hydrogen bond O5-H···O1 1.68 Å, 1.6
- 3: O1-C2-C3-C4 0°; C3-C4-O5-H12 0°; C3-C4-C6-O7 -179°; C4-C6-O8-H13 -180°; O1-C2-C9-F10 -180°; hydrogen bond O5-H···O1 1.69 Å, 3.6
- 4: O1-C2-C3-C4 0°; C3-C4-O5-H12 0°; C3-C4-C6-O7 0°; C4-C6-O8-H13 0°; O1-C2-C9-F10 -1°; hydrogen bond O5-H···O1 1.67 Å, 6.1
- 5: O1-C2-C3-C4 0°; C3-C4-O5-H12 0°; C3-C4-C6-O7 180°; C4-C6-O8-H13 -180°; O1-C2-C9-F10 0°; hydrogen bond O5-H···O1 1.71 Å, 11.8

O=C(/C=C(/O)C(=O)O)Cc1ccco1:

- 1: O1-C2-C3-C4 0°; C3-C4-O5-H16 179°; C3-C4-C6-O7 -179°; C4-C6-O8-H17 0°; O1-C2-C9-C10 131°; hydrogen bond O5-H···O7 1.85 Å; hydrogen bond O8-H···O1 1.52 Å, 0.0
- 2: O1-C2-C3-C4 0°; C3-C4-O5-H16 180°; C3-C4-C6-O7 -180°; C4-C6-O8-H17 0°; O1-C2-C9-C10 122°; hydrogen bond O5-H···O7 1.85 Å; hydrogen bond O8-H···O1 1.52 Å, 0.4
- 3: O1-C2-C3-C4 1°; C3-C4-O5-H16 -179°; C3-C4-C6-O7 179°; C4-C6-O8-H17 0°; O1-C2-C9-C10 -122°; hydrogen bond O5-H···O7 1.85 Å; hydrogen bond O8-H···O1 1.52 Å, 0.5
- 4: O1-C2-C3-C4 1°; C3-C4-O5-H16 -180°; C3-C4-C6-O7 180°; C4-C6-O8-H17 0°; O1-C2-C9-C10 116°; hydrogen bond O5-H···O7 1.85 Å; hydrogen bond O8-H···O1 1.52 Å, 0.6

O=C(/C=C(\O)C(=O)O)Cc1ccco1:

- 1: O1-C2-C3-C4 0°; C3-C4-O5-H16 0°; C3-C4-C6-O7 -2°; C4-C6-O8-H17 0°; O1-C2-C9-C10 136°; hydrogen bond O5-H···O1 1.65 Å, 0.0
- 2: O1-C2-C3-C4 0°; C3-C4-O5-H16 0°; C3-C4-C6-O7 0°; C4-C6-O8-H17 0°; O1-C2-C9-C10 -126°; hydrogen bond O5-H···O1 1.65 Å, 0.7
- 3: O1-C2-C3-C4 0°; C3-C4-O5-H16 0°; C3-C4-C6-O7 -1°; C4-C6-O8-H17 0°; O1-C2-C9-C10 124°; hydrogen bond O5-H···O1 1.65 Å, 0.8
- 4: O1-C2-C3-C4 0°; C3-C4-O5-H16 0°; C3-C4-C6-O7 -3°; C4-C6-O8-H17 180°; O1-C2-C9-C10 138°; hydrogen bond O5-H···O1 1.68 Å, 3.3
- 5: O1-C2-C3-C4 -1°; C3-C4-O5-H16 0°; C3-C4-C6-O7 -1°; C4-C6-O8-H17 180°; O1-C2-C9-C10 -125°; hydrogen bond O5-H···O1 1.68 Å, 3.9

O=C(/C=C(/O)C(F)(F)F)CCCO:

- 1: O1-C2-C3-C4 -8°; C3-C4-O5-H15 176°; C3-C4-C6-F7 68°; O1-C2-C10-C11 4°; C2-C10-C11-C12 83°; hydrogen bond O13-H···O1 2.13 Å, 0.0
- 2: O1-C2-C3-C4 3°; C3-C4-O5-H15 -179°; C3-C4-C6-F7 60°; O1-C2-C10-C11 -9°; C2-C10-C11-C12 72°; hydrogen bond O13-H···O1 1.88 Å, 2.7
- 3: O1-C2-C3-C4 -1°; C3-C4-O5-H15 179°; C3-C4-C6-F7 -179°; O1-C2-C10-C11 2°; C2-C10-C11-C12 -177°, 4.9
- 4: O1-C2-C3-C4 -1°; C3-C4-O5-H15 180°; C3-C4-C6-F7 -179°; O1-C2-C10-C11 -1°; C2-C10-C11-C12 -179°, 5.3
- 5: O1-C2-C3-C4 7°; C3-C4-O5-H15 -177°; C3-C4-C6-F7 58°; O1-C2-C10-C11 -7°; C2-C10-C11-C12 -74°, 6.6

O=C(/C=C(\O)C(F)(F)F)CCCO:

- 1: O1-C2-C3-C4 0°; C3-C4-O5-H15 0°; C3-C4-C6-F7 -121°; O1-C2-C10-C11 20°; C2-C10-C11-C12 79°; hydrogen bond O5-H···O1 1.67 Å, 0.0
- 2: O1-C2-C3-C4 -1°; C3-C4-O5-H15 0°; C3-C4-C6-F7 119°; O1-C2-C10-C11 -3°; C2-C10-C11-C12 177°; hydrogen bond O5-H···O1 1.67 Å, 2.0
- 3: O1-C2-C3-C4 0°; C3-C4-O5-H15 0°; C3-C4-C6-F7 2°; O1-C2-C10-C11 -76°; C2-C10-C11-C12 -60°; hydrogen bond O5-H···O1 1.65 Å, 2.6
- 4: O1-C2-C3-C4 -1°; C3-C4-O5-H15 0°; C3-C4-C6-F7 120°; O1-C2-C10-C11 -1°; C2-C10-C11-C12 -178°; hydrogen bond O5-H···O1 1.67 Å, 3.1
- 5: O1-C2-C3-C4 -1°; C3-C4-O5-H15 0°; C3-C4-C6-F7 0°; O1-C2-C10-C11 -13°; C2-C10-C11-C12 72°; hydrogen bond O5-H···O1 1.70 Å; hydrogen bond O13-H···O1 1.89 Å, 4.0

O=C(/C=C(/O)C(F)(F)F)CF:

- 1: O1-C2-C3-C4 0°; C3-C4-O5-H13 179°; C3-C4-C6-F7 -180°; O1-C2-C10-F11 180°, 0.0
- 2: O1-C2-C3-C4 1°; C3-C4-O5-H13 0°; C3-C4-C6-F7 60°; O1-C2-C10-F11 178°, 7.2
- 3: O1-C2-C3-C4 7°; C3-C4-O5-H13 1°; C3-C4-C6-F7 175°; O1-C2-C10-F11 -178°, 7.3
- 4: O1-C2-C3-C4 0°; C3-C4-O5-H13 180°; C3-C4-C6-F7 62°; O1-C2-C10-F11 0°, 7.9
- 5: O1-C2-C3-C4 -138°; C3-C4-O5-H13 -158°; C3-C4-C6-F7 16°; O1-C2-C10-F11 -168°, 9.2